# Conformers (calculated, gas phase, atoms numbered as in the SMILES, hydrogens last, from a machine-learned potential, ±0.4 kJ/mol)

## CC(C)[C@@H]1O[C@@H]1S

conformer	shape	relative energy (kJ/mol)
1	C1-C2-C4-O5 163°; O5-C6-S7-H17 90°	0.00
2	C1-C2-C4-O5 161°; O5-C6-S7-H17 -52°	4.29
3	C1-C2-C4-O5 155°; O5-C6-S7-H17 99°	13.25

17
CC(C)[C@@H]1O[C@@H]1S conformer 1, 0.00 kJ/mol
C -1.471 0.769 -0.588
C -0.567 -0.103 0.276
C -1.227 -1.434 0.614
C 0.726 -0.360 -0.447
O 1.829 -0.841 0.333
C 1.935 0.444 -0.273
S 1.909 1.894 0.760
H -2.418 0.956 -0.082
H -1.692 0.273 -1.534
H -1.007 1.730 -0.808
H -0.335 0.421 1.205
H -2.151 -1.278 1.169
H -1.472 -1.980 -0.300
H -0.563 -2.054 1.214
H 0.616 -0.872 -1.401
H 2.654 0.493 -1.080
H 3.233 1.942 0.944

17
CC(C)[C@@H]1O[C@@H]1S conformer 2, 4.29 kJ/mol
C -1.027 0.716 1.108
C -0.417 0.251 -0.210
C -0.478 1.338 -1.276
C 1.011 -0.153 0.016
O 1.632 -1.001 -0.972
C 1.457 -1.507 0.345
S 0.434 -2.935 0.631
H -2.060 1.027 0.963
H -0.475 1.570 1.505
H -1.008 -0.078 1.854
H -0.970 -0.615 -0.576
H -1.510 1.623 -1.478
H 0.057 2.229 -0.944
H -0.026 0.996 -2.206
H 1.653 0.662 0.345
H 2.378 -1.624 0.907
H -0.652 -2.499 -0.012

17
CC(C)[C@@H]1O[C@@H]1S conformer 3, 13.25 kJ/mol
C -1.336 1.189 -0.384
C 0.133 0.955 -0.044
C 0.941 0.548 -1.268
C 0.218 0.014 1.136
O 1.393 -0.786 1.324
C 0.147 -1.449 1.126
S -0.128 -2.416 -0.344
H -1.433 1.954 -1.153
H -1.903 1.514 0.488
H -1.791 0.271 -0.760
H 0.550 1.900 0.320
H 0.491 -0.292 -1.793
H 1.956 0.267 -0.994
H 0.986 1.387 -1.962
H -0.131 0.473 2.059
H -0.231 -1.938 2.016
H 0.139 -3.592 0.233

## CC(C)(C)c1c(Cc2cccc(N)c2)ccc2c(O)nccc12

conformer	shape	relative energy (kJ/mol)
1	C1-C2-C5-C6 124°; C5-C6-C7-C8 74°; C6-C7-C8-C9 -165°; C11-C12-N13-H38 27°; C17-C18-O19-H43 180°	0.00
2	C1-C2-C5-C6 11°; C5-C6-C7-C8 68°; C6-C7-C8-C9 -157°; C11-C12-N13-H38 156°; C17-C18-O19-H43 179°	0.25
3	C1-C2-C5-C6 -9°; C5-C6-C7-C8 -73°; C6-C7-C8-C9 -18°; C11-C12-N13-H38 -156°; C17-C18-O19-H43 -179°	1.53
4	C1-C2-C5-C6 7°; C5-C6-C7-C8 76°; C6-C7-C8-C9 11°; C11-C12-N13-H38 156°; C17-C18-O19-H43 180°	1.56
5	C1-C2-C5-C6 10°; C5-C6-C7-C8 71°; C6-C7-C8-C9 21°; C11-C12-N13-H38 27°; C17-C18-O19-H43 179°	1.64